**Electron affinities of radicals, calculated (gas phase, 298.15 K, from a machine-learned potential, ±2 kJ/mol)**

| radical | anion | electron affinity (kJ/mol) |
| --- | --- | --- |
| CS[CH]C=O | CS[CH-]C=O | 178 |
| CC(C[O])C(C)(C)C | CC(C[O-])C(C)(C)C | 192 |
| CC(C)(C)c1ccc2c(c1)[N]C(C(=O)O)=N2 | CC(C)(C)c1ccc2nc(C(=O)O)[n-]c2c1 | 370 |
| CC(C)(C)c1ccc2nc(C([O])=O)[nH]c2c1 | CC(C)(C)c1ccc2nc(C(=O)[O-])[nH]c2c1 | 393 |
| [O]P(=O)(O)OCC=CCC=O | O=CCC=CCOP(=O)([O-])O | 433 |